Bonds broken and formed (calculated, gas phase, 298.15 K, bond dissociation enthalpies in kJ/mol, ±2 kJ/mol)

CC(CO)c1nnsn1 + hydrogen, [H][H] → 1-propanol, CCCO + c1nnsn1: ΔH -4.5 kJ/mol
  broken: C-C in CC(CO)c1nnsn1 462.9, H-H in hydrogen, [H][H] 435.4
  formed: C-H in 1-propanol, CCCO 414.1, C-H in c1nnsn1 488.7

NC1CCOCC1 + methane, C → CC1CCOCC1 + ammonia, N: ΔH -13.4 kJ/mol
  broken: C-N in NC1CCOCC1 362.4, C-H in methane, C 438.0
  formed: C-C in CC1CCOCC1 365.2, N-H in ammonia, N 448.6

CN(C)N1CCCC1 + bromine, BrBr → hydrogen bromide, Br + CN(C)N1CCCC1Br: ΔH -76.5 kJ/mol
  broken: H-C in CN(C)N1CCCC1 378.8, Br-Br in bromine, BrBr 192.5
  formed: H-Br in hydrogen bromide, Br 364.7, C-Br in CN(C)N1CCCC1Br 283.1

COCCO + ammonia, N → COCN + methanol, CO: ΔH 35.1 kJ/mol
  broken: C-C in COCCO 355.8, N-H in ammonia, N 448.6
  formed: C-N in COCN 367.7, C-H in methanol, CO 401.6

C1=CC(C2CO2)CCC1 + chlorine, ClCl → ClC1CCC=CC1C1CO1 + hydrogen chloride, Cl: ΔH -133.2 kJ/mol
  broken: C-H in C1=CC(C2CO2)CCC1 415.1, Cl-Cl in chlorine, ClCl 242.0
  formed: C-Cl in ClC1CCC=CC1C1CO1 359.2, H-Cl in hydrogen chloride, Cl 431.1

N#CCC1C=C1[N+](=O)[O-] + hydrogen, [H][H] → CC1C=C1[N+](=O)[O-] + hydrogen cyanide, C#N: ΔH -19.3 kJ/mol
  broken: C-C in N#CCC1C=C1[N+](=O)[O-] 484.4, H-H in hydrogen, [H][H] 435.4
  formed: C-H in CC1C=C1[N+](=O)[O-] 410.8, C-H in hydrogen cyanide, C#N 528.3